Computed geometry and vibrations of C[S@@](=O)[C@H](N)C(=O)NCc1ccccc1, C10H14N2O2S (gas phase, Å, at the energy minimum)

Frequencies (harmonic, cm-1): 30, 36, 50, 97, 119, 140, 181, 194, 213, 257, 277, 288, 319, 325, 349, 383, 402, 410, 478, 523, 572, 621, 628, 676, 700, 711, 769, 773, 787, 833, 860, 863, 891, 937, 948, 978, 990, 1008, 1019, 1020, 1049, 1058, 1071, 1110, 1135, 1174, 1201, 1212, 1235, 1243, 1273, 1294, 1328, 1338, 1367, 1381, 1401, 1457, 1471, 1485, 1491, 1533, 1606, 1633, 1635, 1653, 1739, 3047, 3060, 3078, 3137, 3155, 3163, 3170, 3182, 3192, 3200, 3208, 3412, 3493, 3627
Zero-point energy: 618.2 kJ/mol
Entropy at 298.15 K (vibrations below 60 cm^-1 counted as 60): 508.6 J/(mol K)
Rotational constants (GHz): 0.877, 0.390, 0.354

29
C[S@@](=O)[C@H](N)C(=O)NCc1ccccc1 C10H14N2O2S
O -0.129 2.379 1.660
C -1.636 2.218 -0.573
H 0.357 -1.819 -1.834
H -1.741 -0.012 2.392
C 2.004 -1.913 1.659
H 2.634 0.959 -1.145
C -1.685 0.251 1.339
H 1.152 -3.876 1.843
C 0.829 -1.856 -0.862
H -2.603 -0.029 0.828
C -0.625 1.312 -1.272
H 2.464 -1.931 2.637
H 0.768 1.949 0.023
N -2.976 1.899 -0.969
C 1.566 -0.758 -0.420
H 2.718 0.057 1.199
H 0.107 -3.821 -0.399
H -2.931 1.234 -1.733
H -1.354 3.262 -0.720
C 0.681 -2.975 -0.048
H 1.505 0.257 -2.310
H -3.495 2.714 -1.254
C 1.658 0.491 -1.259
N 0.651 1.472 -0.870
C 1.266 -3.005 1.213
H -0.811 -0.213 0.883
S -1.533 2.038 1.269
C 2.152 -0.796 0.845
O -0.993 0.514 -2.122